Bonds broken and formed, calculated (isolated molecules, 298.15 K, bond dissociation enthalpies in kJ/mol, from a machine-learned potential, ±2 kJ/mol)

CC(C)(C)CC=CCF + ammonia (N) → NF + CC=CCC(C)(C)C
Broken: F-C in CC(C)(C)CC=CCF 407.2, N-H in ammonia (N) 448.6
Formed: F-N in NF 291.8, C-H in CC=CCC(C)(C)C 363.9
ΔH = 855.8 - 655.7 = 200.1 kJ/mol

CC=CCC(=O)OO + hydrogen sulfide (S) → CC=CCC(=O)S + hydrogen peroxide (OO)
Broken: C-O in CC=CCC(=O)OO 344.7, S-H in hydrogen sulfide (S) 380.5
Formed: C-S in CC=CCC(=O)S 310.0, O-H in hydrogen peroxide (OO) 363.8
ΔH = 725.2 - 673.8 = 51.4 kJ/mol